Bonds broken and formed (calculated, gas phase, 298.15 K, bond dissociation enthalpies in kcal/mol, ±0.7 kcal/mol)

N#Cc1ccc(CC(=NO)c2ccncc2)cc1 + F → N#Cc1ccc(F)cc1 + CC(=NO)c1ccncc1; broken C-C in N#Cc1ccc(CC(=NO)c2ccncc2)cc1 91.0, F-H in F 136.3; formed C-F in N#Cc1ccc(F)cc1 126.5, C-H in CC(=NO)c1ccncc1 89.6; ΔH 227.3 - 216.1 = 11.2 kcal/mol